Distorted molecules: calculated positions (Å) and forces (kcal/mol/Å, ±0.2); atoms in the order of the SMILES, hydrogens last

CC(C)(C)c1cc(C#N)on1

Energy above the relaxed shape: 95.8 kcal/mol

21
positions, forces
C -1.369 -0.332 1.612 -53.3 133.7 -5.0
C -0.828 -0.107 0.133 -98.3 -147.4 104.4
C -1.772 0.737 -0.589 141.2 87.7 -61.4
C -1.024 -1.578 -0.267 115.1 99.1 -48.1
C 0.539 0.084 0.222 187.5 99.9 9.3
C 1.592 0.232 -0.875 -165.6 -44.8 -8.8
C 2.654 0.686 -0.360 86.3 26.8 37.2
C 3.886 1.053 -0.979 124.1 23.1 -53.1
N 4.959 1.293 -1.521 -124.9 -25.6 61.9
O 2.507 0.795 0.969 21.8 20.4 25.2
N 1.224 0.572 1.340 -53.0 -45.7 -44.0
H -0.973 -0.883 2.360 54.1 -59.8 29.9
H -1.329 0.689 2.177 -9.0 -27.3 -23.8
H -2.432 -0.608 1.614 4.4 3.8 -10.7
H -1.405 1.709 -0.194 -36.5 5.2 -4.3
H -2.758 0.531 -0.546 -66.8 -15.5 6.9
H -1.330 0.841 -1.664 -31.9 -10.8 30.5
H -0.397 -2.236 0.122 53.0 -63.3 77.6
H -1.896 -1.918 -0.387 -161.1 -50.1 -8.7
H -0.548 -1.649 -1.180 10.2 0.3 -72.7
H 1.265 0.196 -1.855 2.6 -9.6 -42.5

Cc1cc(CCO)on1

Energy above the relaxed shape: 135.8 kcal/mol

18
positions, forces
C -0.283 1.200 2.932 47.1 -28.8 203.0
C -0.288 0.843 1.568 62.0 -56.9 -9.6
C 0.739 -0.087 0.774 125.8 -7.7 418.5
C 0.433 0.098 -0.326 -150.9 22.2 -448.5
C 0.871 -0.428 -1.817 47.1 -28.1 96.2
C -0.238 -1.464 -2.368 142.3 11.9 46.9
O -1.251 -0.841 -2.862 -136.7 111.2 34.6
O -0.961 0.654 -0.475 53.8 21.7 37.8
N -1.226 1.253 0.855 -32.9 -12.1 -71.2
H -1.157 1.530 3.488 -12.9 23.3 -31.3
H 0.594 1.609 3.651 -25.0 8.3 -68.9
H -0.202 0.336 3.787 -5.8 0.1 -61.8
H 1.716 -0.502 1.327 -58.4 23.1 -38.7
H 1.963 -0.897 -1.492 -62.3 10.6 -26.5
H 1.161 0.343 -2.518 -13.8 9.7 0.6
H -0.362 -2.139 -1.558 -16.4 -20.3 17.7
H 0.381 -1.939 -3.106 -8.8 -16.1 -20.9
H -1.689 -0.134 -2.048 46.0 -71.9 -77.7

N=C([SiH3])CCc1ccccc1

Energy above the relaxed shape: 21.1 kcal/mol

24
positions, forces
N -0.371 -1.367 2.738 -58.5 -3.3 -14.9
C -0.641 -0.312 2.033 -0.8 -5.6 -6.3
Si -2.336 -0.031 1.076 66.4 27.1 -25.0
C 0.500 0.678 1.933 -15.6 44.9 17.4
C 1.612 0.243 1.016 29.3 6.2 22.0
C 1.148 0.078 -0.360 -18.9 30.1 -26.9
C 0.867 1.198 -1.180 30.0 23.2 35.4
C 0.384 1.151 -2.426 -31.9 -49.0 -84.5
C 0.086 -0.174 -3.015 13.9 54.7 69.0
C 0.249 -1.249 -2.189 -1.6 -23.3 -6.0
C 0.760 -1.094 -0.876 -3.9 -56.4 -24.9
H -1.294 -1.900 2.694 38.5 1.2 9.9
H -3.134 -1.190 1.120 -18.7 -25.5 5.4
H -2.918 1.155 1.659 -11.7 8.7 5.2
H -1.925 0.288 -0.389 -10.8 -5.8 25.5
H 0.892 0.798 2.966 -3.3 -1.2 -13.5
H 0.170 1.705 1.601 -1.0 -22.7 8.0
H 2.416 1.009 1.037 -9.2 -9.8 2.7
H 2.005 -0.664 1.480 3.7 -3.1 -12.5
H 1.147 2.161 -0.807 1.0 12.5 8.1
H 0.192 2.013 -3.102 7.8 -11.1 24.1
H -0.405 -0.273 -3.922 -11.3 -0.8 -40.0
H -0.017 -2.252 -2.594 6.6 18.2 15.2
H 0.903 -1.987 -0.301 0.0 -9.2 6.6